Conformers, computed (isolated molecules, atoms numbered as in the SMILES, hydrogens last, machine-learned potential, ±0.1 kcal/mol)

**NC[C@@H]1CS[C@H](O)O[C@@H]1F**

conformer	shape	energy above the lowest (kcal/mol)
1	H11-N1-C2-C3 170°; N1-C2-C3-C4 -64°; S5-C6-O7-H19 -77°; C2 on C3 equatorial; O7 on C6 axial; F10 on C9 axial	0.00
2	H11-N1-C2-C3 -72°; N1-C2-C3-C4 -65°; S5-C6-O7-H19 -160°; C2 on C3 equatorial; O7 on C6 axial; F10 on C9 axial	0.20
3	H11-N1-C2-C3 157°; N1-C2-C3-C4 177°; S5-C6-O7-H19 -159°; C2 on C3 equatorial; O7 on C6 axial; F10 on C9 axial	0.35
4	H11-N1-C2-C3 -54°; N1-C2-C3-C4 -65°; S5-C6-O7-H19 -78°; C2 on C3 equatorial; O7 on C6 axial; F10 on C9 axial	1.03
5	H11-N1-C2-C3 -66°; N1-C2-C3-C4 50°; S5-C6-O7-H19 -79°; C2 on C3 equatorial; O7 on C6 axial; F10 on C9 axial	1.68

**NC[C@@H]1CS[C@H](O)O[C@H]1F**

conformer	shape	energy above the lowest (kcal/mol)
1	H11-N1-C2-C3 167°; N1-C2-C3-C4 -63°; S5-C6-O7-H19 -60°; C2 on C3 axial; O7 on C6 equatorial; F10 on C9 axial	0.00
2	H11-N1-C2-C3 -71°; N1-C2-C3-C4 -65°; S5-C6-O7-H19 -51°	1.45
3	H11-N1-C2-C3 -77°; N1-C2-C3-C4 59°; S5-C6-O7-H19 -54°	1.50
4	H11-N1-C2-C3 -72°; N1-C2-C3-C4 -61°; S5-C6-O7-H19 38°; C2 on C3 equatorial; O7 on C6 axial; F10 on C9 equatorial	2.28
5	H11-N1-C2-C3 61°; N1-C2-C3-C4 -174°; S5-C6-O7-H19 -52°	2.56

**NC[C@@H]1CS[C@@H]2[C@H](CCS[C@@H]2B(O)O)C1**

conformer	shape	energy above the lowest (kcal/mol)
1	H16-N1-C2-C3 64°; N1-C2-C3-C4 -62°; S10-C11-B12-O13 102°; C11-B12-O13-H30 4°; C11-B12-O14-H31 178°; C2 on C3 equatorial; C11 on C6 equatorial; C8 on C7 equatorial; S5 on C6 equatorial; C15 on C7 equatorial; B12 on C11 axial	0.00
2	H16-N1-C2-C3 56°; N1-C2-C3-C4 -174°; S10-C11-B12-O13 -75°; C11-B12-O13-H30 178°; C11-B12-O14-H31 4°; C2 on C3 equatorial; C11 on C6 equatorial; C8 on C7 equatorial; S5 on C6 equatorial; C15 on C7 equatorial; B12 on C11 axial	0.12
3	H16-N1-C2-C3 78°; N1-C2-C3-C4 -60°; S10-C11-B12-O13 -75°; C11-B12-O13-H30 178°; C11-B12-O14-H31 4°; C2 on C3 equatorial; C11 on C6 equatorial; C8 on C7 equatorial; S5 on C6 equatorial; C15 on C7 equatorial; B12 on C11 axial	0.15
4	H16-N1-C2-C3 -167°; N1-C2-C3-C4 63°; S10-C11-B12-O13 102°; C11-B12-O13-H30 4°; C11-B12-O14-H31 178°; C2 on C3 equatorial; C11 on C6 equatorial; C8 on C7 equatorial; S5 on C6 equatorial; C15 on C7 equatorial; B12 on C11 axial	0.22
5	H16-N1-C2-C3 76°; N1-C2-C3-C4 -61°; S10-C11-B12-O13 -76°; C11-B12-O13-H30 179°; C11-B12-O14-H31 -176°; C2 on C3 equatorial; C11 on C6 equatorial; C8 on C7 equatorial; S5 on C6 equatorial; C15 on C7 equatorial; B12 on C11 axial	2.78

**NC[C@@H]1CS[C@H]2[C@@H](CCS[C@@H]2B(O)O)C1**

conformer	shape	energy above the lowest (kcal/mol)
1	H16-N1-C2-C3 166°; N1-C2-C3-C4 -63°; S10-C11-B12-O13 41°; C11-B12-O13-H30 -4°; C11-B12-O14-H31 -7°; C2 on C3 axial; C11 on C6 equatorial; C8 on C7 equatorial; S5 on C6 equatorial; C15 on C7 equatorial; B12 on C11 equatorial	0.00
2	H16-N1-C2-C3 83°; N1-C2-C3-C4 -55°; S10-C11-B12-O13 42°; C11-B12-O13-H30 -4°; C11-B12-O14-H31 -7°; C2 on C3 axial; C11 on C6 equatorial; C8 on C7 equatorial; S5 on C6 equatorial; C15 on C7 equatorial; B12 on C11 equatorial	0.59
3	H16-N1-C2-C3 -65°; N1-C2-C3-C4 -176°; S10-C11-B12-O13 42°; C11-B12-O13-H30 -5°; C11-B12-O14-H31 -7°; C2 on C3 axial; C11 on C6 equatorial; C8 on C7 equatorial; S5 on C6 equatorial; C15 on C7 equatorial; B12 on C11 equatorial	1.38
4	H16-N1-C2-C3 82°; N1-C2-C3-C4 -55°; S10-C11-B12-O13 111°; C11-B12-O13-H30 -179°; C11-B12-O14-H31 -179°; C2 on C3 axial; C11 on C6 equatorial; C8 on C7 equatorial; S5 on C6 equatorial; C15 on C7 equatorial; B12 on C11 equatorial	4.06

**NC[C@@H]1CS[C@@H]2CSCC[C@@H]2C1**

conformer	shape	energy above the lowest (kcal/mol)
1	H13-N1-C2-C3 172°; N1-C2-C3-C4 -62°	0.00
2	H13-N1-C2-C3 -171°; N1-C2-C3-C4 -179°	0.56
3	H13-N1-C2-C3 -55°; N1-C2-C3-C4 -63°	0.56
4	H13-N1-C2-C3 -161°; N1-C2-C3-C4 -62°	0.61
5	H13-N1-C2-C3 78°; N1-C2-C3-C4 -61°	0.69

**NC[C@@H]1CS[C@@H]2CSCC[C@H]2C1**

conformer	shape	energy above the lowest (kcal/mol)
1	H13-N1-C2-C3 168°; N1-C2-C3-C4 -64°; C2 on C3 axial; C7 on C6 equatorial; C10 on C11 equatorial; S5 on C6 equatorial; C12 on C11 equatorial	0.00
2	H13-N1-C2-C3 82°; N1-C2-C3-C4 -55°; C2 on C3 axial; C7 on C6 equatorial; C10 on C11 equatorial; S5 on C6 equatorial; C12 on C11 equatorial	0.37
3	H13-N1-C2-C3 -180°; N1-C2-C3-C4 76°; C2 on C3 axial; C7 on C6 equatorial; C10 on C11 equatorial; S5 on C6 equatorial; C12 on C11 equatorial	1.99
4	H13-N1-C2-C3 -69°; N1-C2-C3-C4 -64°	3.85
5	H13-N1-C2-C3 63°; N1-C2-C3-C4 -67°	4.37